Bond lengths and angles, calculated (gas phase, atoms numbered as in the SMILES, hydrogens last)

**CC(F)(F)c1ncn(C(=O)O)n1**

bond: length (Å)
C1-C2: 1.501
C2-F3: 1.356
C2-F4: 1.364
C2-C5: 1.503
C5:N6: 1.365
N6:C7: 1.311
C7:N8: 1.353
N8-C9: 1.425
C9=O10: 1.190
C9-O11: 1.321
N8:N12: 1.356
N12:C5: 1.314
C1-H13: 1.087
C1-H14: 1.086
C1-H15: 1.087
C7-H16: 1.075
O11-H17: 0.973

angle: value (degrees)
C1-C2-F3: 110.3
C1-C2-F4: 109.5
C1-C2-C5: 114.1
F3-C2-F4: 106.4
F3-C2-C5: 108.6
F4-C2-C5: 107.6
C2-C5-N6: 121.8
C2-C5-N12: 123.1
N6-C5-N12: 115.1
C5-N6-C7: 103.0
N6-C7-N8: 109.9
C7-N8-C9: 128.8
C7-N8-N12: 110.0
C9-N8-N12: 121.2

**Fc1cc(F)on1**

bond: length (Å)
F1-C2: 1.312
C2:C3: 1.415
C3:C4: 1.350
C4-F5: 1.301
C4:O6: 1.324
O6:N7: 1.407
N7:C2: 1.301
C3-H8: 1.071

angle: value (degrees)
F1-C2-C3: 125.5
F1-C2-N7: 119.4
C3-C2-N7: 115.2
C2-C3-C4: 100.0
C3-C4-F5: 131.6
C3-C4-O6: 113.4
F5-C4-O6: 115.0
C4-O6-N7: 107.9
O6-N7-C2: 103.6

**O=C1O[C@H](CO)C[C@H]1Cl**

bond: length (Å)
O1=C2: 1.192
C2-O3: 1.355
O3-C4: 1.446
C4-C5: 1.512
C5-O6: 1.411
C4-C7: 1.524
C7-C8: 1.512
C8-Cl9: 1.789
C8-C2: 1.524
C4-H10: 1.091
C5-H11: 1.089
C5-H12: 1.092
O6-H13: 0.960
C7-H14: 1.086
C7-H15: 1.091
C8-H16: 1.083

angle: value (degrees)
O1-C2-O3: 123.3
O1-C2-C8: 128.1
O3-C2-C8: 108.6
C2-O3-C4: 111.1
O3-C4-C5: 107.3
O3-C4-C7: 104.5
C5-C4-C7: 115.1
C4-C5-O6: 112.1
C4-C7-C8: 102.2
C7-C8-Cl9: 111.4
C7-C8-C2: 102.7
Cl9-C8-C2: 107.2

**O=C1O[C@H](CO)C[C@@H]1Cl**

bond: length (Å)
O1=C2: 1.190
C2-O3: 1.357
O3-C4: 1.447
C4-C5: 1.512
C5-O6: 1.409
C4-C7: 1.524
C7-C8: 1.515
C8-Cl9: 1.762
C8-C2: 1.526
C4-H10: 1.092
C5-H11: 1.092
C5-H12: 1.089
O6-H13: 0.961
C7-H14: 1.086
C7-H15: 1.089
C8-H16: 1.090

angle: value (degrees)
O1-C2-O3: 123.2
O1-C2-C8: 128.8
O3-C2-C8: 108.0
C2-O3-C4: 111.1
O3-C4-C5: 107.2
O3-C4-C7: 104.9
C5-C4-C7: 115.3
C4-C5-O6: 112.1
C4-C7-C8: 101.5
C7-C8-Cl9: 115.0
C7-C8-C2: 103.0
Cl9-C8-C2: 112.2

**O=C1[C@H](c2ccncc2)CC[C@H]1C(F)(F)F**

bond: length (Å)
O1=C2: 1.200
C2-C3: 1.533
C3-C4: 1.501
C4:C5: 1.391
C5:C6: 1.391
C6:N7: 1.333
N7:C8: 1.337
C8:C9: 1.388
C3-C10: 1.527
C10-C11: 1.531
C11-C12: 1.528
C12-C13: 1.507
C13-F14: 1.341
C13-F15: 1.329
C13-F16: 1.341
C12-C2: 1.538
C9:C4: 1.394
C3-H17: 1.098
C5-H18: 1.080
C6-H19: 1.083
C8-H20: 1.082
C9-H21: 1.080
C10-H22: 1.087
C10-H23: 1.092
C11-H24: 1.091
C11-H25: 1.086
C12-H26: 1.092

angle: value (degrees)
O1-C2-C3: 126.8
O1-C2-C12: 125.2
C3-C2-C12: 107.9
C2-C3-C4: 114.3
C2-C3-C10: 103.1
C4-C3-C10: 118.5
C3-C4-C5: 122.4
C3-C4-C9: 120.4
C5-C4-C9: 117.2
C4-C5-C6: 119.2
C5-C6-N7: 124.0
C6-N7-C8: 116.5
N7-C8-C9: 124.0
C8-C9-C4: 119.1

**C=Cc1cccc(C(=O)OCC)c1**

bond: length (Å)
C1=C2: 1.336
C2-C3: 1.469
C3:C4: 1.398
C4:C5: 1.390
C5:C6: 1.387
C6:C7: 1.396
C7-C8: 1.488
C8=O9: 1.207
C8-O10: 1.341
O10-C11: 1.438
C11-C12: 1.507
C7:C13: 1.389
C13:C3: 1.396
C1-H14: 1.081
C1-H15: 1.079
C2-H16: 1.084
C4-H17: 1.082
C5-H18: 1.081
C6-H19: 1.079
C11-H20: 1.089
C11-H21: 1.089
C12-H22: 1.089
C12-H23: 1.088
C12-H24: 1.088
C13-H25: 1.080

angle: value (degrees)
C1-C2-C3: 126.4
C2-C3-C4: 119.0
C2-C3-C13: 122.8
C4-C3-C13: 118.2
C3-C4-C5: 121.2
C4-C5-C6: 120.1
C5-C6-C7: 119.2
C6-C7-C8: 122.0
C6-C7-C13: 120.5
C8-C7-C13: 117.5
C7-C8-O9: 124.2
C7-C8-O10: 112.4
O9-C8-O10: 123.4
C8-O10-C11: 114.9